Electron affinities of radicals (calculated, gas phase, 298.15 K, from a machine-learned potential, ±0.6 kcal/mol)

radical,anion,electron affinity (kcal/mol)
c1ncc(COC2CCSC3CC[N]CC23)nn1,c1ncc(COC2CCSC3CC[N-]CC23)nn1,30.1
c1ncc([N]c2cncc3nncnc23)cn1,c1ncc([N-]c2cncc3nncnc23)cn1,71.3
C1=NC=C(SCOCC2CCCC3CCOCC32)[N]1,c1ncc(SCOCC2CCCC3CCOCC32)[n-]1,68.2
C1=Nc2ncncc2[N]1,c1ncc2[n-]cnc2n1,88.5
c1ncc2c(n1)C(SCn1cnnc1)C[N]2,c1ncc2c(n1)C(SCn1cnnc1)C[N-]2,59.5